Calculated vibrations (gas phase, harmonic)

**C=C(CO/C=C/C=O)OC(C)=O, C8H10O4**

Vibrational wavenumbers, cm⁻¹: 44, 52, 63, 85, 93, 138, 161, 174, 218, 260, 304, 361, 409, 431, 474, 524, 538, 600, 638, 677, 743, 862, 871, 905, 922, 981, 987, 1005, 1019, 1043, 1064, 1072, 1168, 1208, 1244, 1266, 1290, 1322, 1365, 1411, 1418, 1424, 1434, 1480, 1488, 1503, 1676, 1737, 1748, 1815, 2902, 3057, 3067, 3111, 3144, 3180, 3186, 3186, 3204, 3280
Zero-point energy: 107.3 kcal/mol
Entropy at 298.15 K (vibrations below 60 cm^-1 counted as 60): 476.0 J/(mol K)
Rotational constants (GHz): 1.358, 0.549, 0.441

**C=C(CO/C=C/C=O)Oc1ccccc1, C12H12O3**

Vibrational wavenumbers, cm⁻¹: 24, 26, 30, 72, 98, 115, 150, 169, 202, 273, 280, 372, 402, 411, 419, 468, 515, 530, 605, 622, 625, 691, 706, 735, 771, 828, 838, 845, 861, 925, 947, 978, 984, 988, 999, 1005, 1019, 1022, 1041, 1045, 1090, 1168, 1172, 1180, 1247, 1249, 1268, 1278, 1316, 1331, 1345, 1359, 1413, 1432, 1451, 1488, 1503, 1529, 1642, 1645, 1674, 1709, 1745, 2913, 3040, 3103, 3178, 3186, 3187, 3194, 3204, 3209, 3214, 3222, 3275
Zero-point energy: 134.1 kcal/mol
Entropy at 298.15 K (vibrations below 60 cm^-1 counted as 60): 499.8 J/(mol K)
Rotational constants (GHz): 2.216, 0.195, 0.193

**C=C(CO/C=C/C=O)[S@@](C)=O, C7H10O3S**

Vibrational wavenumbers, cm⁻¹: 30, 48, 93, 112, 148, 177, 195, 221, 235, 280, 320, 349, 359, 409, 469, 525, 569, 620, 653, 697, 745, 837, 930, 958, 977, 979, 979, 981, 1019, 1027, 1119, 1164, 1205, 1242, 1272, 1314, 1329, 1362, 1393, 1428, 1432, 1460, 1468, 1496, 1672, 1678, 1748, 2914, 3050, 3054, 3121, 3138, 3159, 3169, 3180, 3234, 3239
Zero-point energy: 101.5 kcal/mol
Entropy at 298.15 K (vibrations below 60 cm^-1 counted as 60): 459.9 J/(mol K)
Rotational constants (GHz): 1.662, 0.488, 0.471

**C=C(CO/C=C/C=O)c1ccc(F)cc1, C12H11FO2**

Vibrational wavenumbers, cm⁻¹: 17, 42, 70, 96, 120, 153, 167, 200, 223, 292, 331, 357, 394, 420, 423, 475, 496, 506, 531, 599, 643, 666, 685, 718, 758, 828, 839, 842, 858, 928, 944, 960, 978, 980, 991, 1021, 1033, 1034, 1119, 1134, 1169, 1182, 1220, 1270, 1275, 1303, 1311, 1327, 1350, 1363, 1391, 1432, 1437, 1459, 1502, 1554, 1634, 1657, 1676, 1683, 1744, 2912, 3052, 3109, 3149, 3183, 3195, 3198, 3218, 3219, 3232, 3241
Zero-point energy: 126.5 kcal/mol
Entropy at 298.15 K (vibrations below 60 cm^-1 counted as 60): 488.6 J/(mol K)
Rotational constants (GHz): 0.950, 0.312, 0.291